Geometry, computed (isolated molecules, Å, at the energy minimum):

31
C13H16O2
H 4.250 -2.062 -0.537
H 0.517 2.228 1.120
O 1.817 -1.975 -1.364
H -2.063 2.225 -2.022
C 3.544 -2.608 0.085
C -0.289 -2.256 -2.419
C -1.207 2.322 -0.129
C 2.178 -2.010 -0.051
O 1.484 -1.623 0.847
H 0.524 2.124 3.646
H 0.932 0.448 -0.780
H -2.206 1.639 2.343
C -0.448 1.632 3.589
C 0.226 -0.158 -1.326
C -1.022 0.353 -1.685
C -1.453 1.704 -1.293
H 3.850 -2.575 1.125
C -1.879 -0.445 -2.451
H -0.987 1.845 4.511
H -1.612 3.323 -0.014
C -0.485 1.786 1.069
C 0.564 -1.454 -1.681
H 0.016 -3.258 -2.685
H -1.390 3.186 2.431
C -1.517 -1.735 -2.813
H -2.192 -2.341 -3.400
H 3.524 -3.638 -0.265
H -2.840 -0.050 -2.751
C -1.220 2.108 2.367
H -0.271 0.558 3.540
H -0.343 0.707 0.992

Structure: CCC/C=C\c1cccc(OC(C)=O)c1

31
C12H16O2S
H -2.142 1.881 2.279
H 2.883 2.544 -1.876
O 4.629 -1.625 0.149
H -1.643 1.599 -1.019
H 3.751 -2.371 -2.393
H 0.442 2.628 -1.551
H -3.757 0.921 -0.180
C -1.159 0.775 -0.504
C 3.247 -2.932 -1.611
C -3.226 1.815 2.370
C -3.733 0.451 1.928
H 3.787 -3.850 -1.389
H 4.156 0.503 -1.211
C 1.014 -0.481 -0.358
H -3.489 2.016 3.407
H -4.817 0.406 2.041
C 0.291 0.663 -0.710
O 2.494 -2.697 0.856
S 3.267 -1.985 -0.118
H -3.876 -0.795 0.181
C -3.376 0.132 0.473
C 2.386 -0.519 -0.554
C -1.904 -0.023 0.268
H -3.320 -0.327 2.575
H 2.217 -3.148 -1.880
H -1.430 -0.829 0.821
C 2.367 1.692 -1.457
C 0.990 1.737 -1.271
H -3.659 2.605 1.755
C 3.083 0.558 -1.097
H 0.524 -1.342 0.075

Structure: CCC/C=C/c1cccc(S(C)(=O)=O)c1

26
C11H14S
H 0.051 3.626 -1.665
C 1.136 -2.375 2.889
H -0.732 2.767 -0.344
H 1.564 0.399 -1.039
H 2.740 -0.076 0.981
H -1.566 4.098 -1.147
H -1.013 0.455 -3.362
C 0.652 -0.060 -0.671
H -1.668 2.768 -3.261
H -2.478 1.925 -1.959
H 3.029 -1.393 3.052
S -1.326 -3.618 2.577
H -1.078 -1.913 0.364
C -0.184 -1.777 0.959
C 2.127 -1.499 2.466
H -1.420 -0.233 -0.949
C -0.907 3.246 -1.307
C 0.801 -0.879 0.539
H 0.393 1.377 -2.847
C -0.024 -2.516 2.126
C -1.500 2.265 -2.308
H -0.736 -4.110 3.670
H 1.266 -2.949 3.796
C -0.490 0.184 -1.323
C -0.602 1.047 -2.539
C 1.965 -0.759 1.301

Structure: CCC/C=C/c1cccc(S)c1

26
C11H14S
C 1.169 -2.182 2.566
C -0.772 1.161 -0.877
C -0.214 -0.056 -1.274
S 1.133 -1.699 -3.054
C -1.438 1.329 0.426
H -1.652 1.084 2.470
C 0.487 0.914 -3.370
H -0.038 2.968 -3.658
C -0.717 2.245 -1.758
H -0.294 -0.915 -0.622
H 1.839 -2.189 1.705
H 0.753 -2.431 -2.003
H 0.722 0.519 2.745
C -0.085 2.121 -2.988
H 0.972 0.818 -4.331
C 0.204 0.058 1.899
C 0.414 -0.182 -2.511
H -1.161 3.187 -1.468
H 0.890 0.094 1.052
H -0.772 -1.423 3.116
C -1.030 0.854 1.611
C -0.097 -1.397 2.257
H -2.333 1.941 0.409
H -0.638 -1.869 1.433
H 0.946 -3.215 2.828
H 1.710 -1.733 3.399

Structure: CCC/C=C\c1cccc(S)c1